## Conformers (computed, isolated molecules, atoms numbered as in the SMILES, hydrogens last, ±0.4 kJ/mol)

### C[C@]1(N)NC[C@H]2C[C@H](Cl)[C@H](CN)N[C@H]2O1

conformer	shape	ΔE (kJ/mol)
1	C1-C2-N3-H19 59°; C8-C10-C11-N12 52°; C10-C11-N12-H31 -83°; C1 on C2 axial; N3 on C2 equatorial; C7 on C6 axial; N13 on C14 equatorial; C5 on C6 equatorial; Cl9 on C8 axial; C11 on C10 equatorial; O15 on C14 axial	0.0
2	C1-C2-N3-H19 59°; C8-C10-C11-N12 56°; C10-C11-N12-H31 52°; C1 on C2 axial; N3 on C2 equatorial; C7 on C6 axial; N13 on C14 equatorial; C5 on C6 equatorial; Cl9 on C8 axial; C11 on C10 equatorial; O15 on C14 axial	1.8
3	C1-C2-N3-H19 -168°; C8-C10-C11-N12 55°; C10-C11-N12-H31 52°; C1 on C2 axial; N3 on C2 equatorial; C7 on C6 axial; N13 on C14 equatorial; C5 on C6 equatorial; Cl9 on C8 axial; C11 on C10 equatorial; O15 on C14 axial	16.3
4	C1-C2-N3-H19 -47°; C8-C10-C11-N12 175°; C10-C11-N12-H31 -74°; C1 on C2 axial; N3 on C2 equatorial; C7 on C6 axial; N13 on C14 equatorial; C5 on C6 equatorial; Cl9 on C8 axial; C11 on C10 equatorial; O15 on C14 axial	25.2

### C[C@]1(N)NC[C@H]2C[C@@H](Cl)[C@@H](CN)N[C@@H]2O1

conformer	shape	ΔE (kJ/mol)
1	C1-C2-N3-H19 -65°; C8-C10-C11-N12 -51°; C10-C11-N12-H31 -158°	0.0
2	C1-C2-N3-H19 54°; C8-C10-C11-N12 -170°; C10-C11-N12-H31 66°	1.9
3	C1-C2-N3-H19 62°; C8-C10-C11-N12 172°; C10-C11-N12-H31 160°; C1 on C2 equatorial; N3 on C2 axial; C7 on C6 equatorial; N13 on C14 equatorial; C5 on C6 equatorial; Cl9 on C8 equatorial; C11 on C10 axial; O15 on C14 equatorial	3.1
4	C1-C2-N3-H19 -64°; C8-C10-C11-N12 173°; C10-C11-N12-H31 -62°; C1 on C2 equatorial; N3 on C2 axial; C7 on C6 equatorial; N13 on C14 equatorial; C5 on C6 equatorial; Cl9 on C8 equatorial; C11 on C10 axial; O15 on C14 equatorial	7.3
5	C1-C2-N3-H19 56°; C8-C10-C11-N12 -63°; C10-C11-N12-H31 -78°	9.3

### C=C(C)[C@H](O)CC(=O)Cc1ccccc1

conformer	shape	ΔE (kJ/mol)
1	C1-C2-C4-O5 -134°; C2-C4-O5-H22 177°; C2-C4-C6-C7 -178°; C4-C6-C7-O8 -10°; C6-C7-C9-C10 64°; hydrogen bond O5-H···O8 2.06 Å	0.0
2	C1-C2-C4-O5 -134°; C2-C4-O5-H22 -167°; C2-C4-C6-C7 -173°; C4-C6-C7-O8 -51°; C6-C7-C9-C10 -66°; hydrogen bond O5-H···O8 1.99 Å	0.5
3	C1-C2-C4-O5 -133°; C2-C4-O5-H22 -164°; C2-C4-C6-C7 -172°; C4-C6-C7-O8 -61°; C6-C7-C9-C10 -64°; hydrogen bond O5-H···O8 2.03 Å	0.6
4	C1-C2-C4-O5 -124°; C2-C4-O5-H22 57°; C2-C4-C6-C7 -70°; C4-C6-C7-O8 -36°; C6-C7-C9-C10 -70°	1.1
5	C1-C2-C4-O5 12°; C2-C4-O5-H22 -89°; C2-C4-C6-C7 62°; C4-C6-C7-O8 64°; C6-C7-C9-C10 -54°; hydrogen bond O5-H···O8 2.00 Å	2.8

### CP(C)[C@H](c1cnncc1C(=O)O)[C@@H](F)OCNC1CCCC1

conformer	shape	ΔE (kJ/mol)
1	C1-P2-C4-C5 -69°; P2-C4-C5-C6 -51°; C9-C10-C11-O12 -154°; C10-C11-O13-H33 -178°; P2-C4-C14-F15 -72°	0.0
2	C1-P2-C4-C5 44°; P2-C4-C5-C6 -81°; C9-C10-C11-O12 -171°; C10-C11-O13-H33 -179°; P2-C4-C14-F15 55°	2.7
3	C1-P2-C4-C5 168°; P2-C4-C5-C6 -97°; C9-C10-C11-O12 -155°; C10-C11-O13-H33 -179°; P2-C4-C14-F15 53°	4.5
4	C1-P2-C4-C5 169°; P2-C4-C5-C6 -94°; C9-C10-C11-O12 -43°; C10-C11-O13-H33 -3°; P2-C4-C14-F15 52°	14.1
5	C1-P2-C4-C5 -49°; P2-C4-C5-C6 125°; C9-C10-C11-O12 129°; C10-C11-O13-H33 178°; P2-C4-C14-F15 -171°	19.3

### CC#C[C@H](O)/C=C/C

conformer	shape	ΔE (kJ/mol)
1	C3-C4-O5-H13 -62°; C3-C4-C6-C7 1°	0.0
2	C3-C4-O5-H13 -51°; C3-C4-C6-C7 130°	2.9
3	C3-C4-O5-H13 50°; C3-C4-C6-C7 -7°	3.6
4	C3-C4-O5-H13 178°; C3-C4-C6-C7 113°	9.3

### CC#C[C@H](O)/C=C\C

conformer	shape	ΔE (kJ/mol)
1	C3-C4-O5-H13 39°; C3-C4-C6-C7 -112°	0.0
2	C3-C4-O5-H13 -64°; C3-C4-C6-C7 -163°	1.0
3	C3-C4-O5-H13 49°; C3-C4-C6-C7 64°	6.2
4	C3-C4-O5-H13 -165°; C3-C4-C6-C7 67°	7.9
5	C3-C4-O5-H13 41°; C3-C4-C6-C7 139°	9.3